**Computed reaction energies (gas phase, 298.15 K, ±2 kJ/mol)**

{"reaction": "N#CC(Cl)C[N+](=O)[O-] + Cl (hydrogen chloride) → N#CCC[N+](=O)[O-] + ClCl (chlorine)", "type": "reverse of the chlorination of a saturated carbon", "reaction_enthalpy_kj_per_mol": 92.9}
{"reaction": "CCC#N + C[N+](=O)[O-] (nitromethane) → N#CCC[N+](=O)[O-] + C (methane)", "type": "reverse of the exchange of groups with methane", "reaction_enthalpy_kj_per_mol": -1.1}
{"reaction": "CC#N (acetonitrile) + CC[N+](=O)[O-] → N#CCC[N+](=O)[O-] + C (methane)", "type": "reverse of the exchange of groups with methane", "reaction_enthalpy_kj_per_mol": 10.2}
{"reaction": "NC(=O)CC[N+](=O)[O-] → N#CCC[N+](=O)[O-] + O (water)", "type": "reverse of the addition of water to the C≡N bond", "reaction_enthalpy_kj_per_mol": 90.3}